Relaxed molecules: computed positions (Å); atoms in the order of the SMILES, hydrogens last

atom x y z
C1 0.078 1.311 2.772
S2 -0.456 1.886 1.154
O3 -1.679 1.114 0.812
C4 0.934 1.234 0.266
C5 0.902 0.468 -0.827
C6 -0.296 -0.099 -1.501
C7 -0.277 0.157 -2.992
O8 0.534 0.861 -3.537
S9 -0.394 -1.933 -1.318
C10 -0.535 -1.961 0.468
O11 0.937 -2.478 -1.661
H12 1.033 1.771 3.021
H13 -0.685 1.631 3.477
H14 0.154 0.227 2.755
H15 1.878 1.613 0.642
H16 1.848 0.215 -1.290
H17 -1.239 0.266 -1.088
H18 -1.075 -0.350 -3.561
H19 -0.700 -3.000 0.743
H20 0.404 -1.604 0.887
H21 -1.367 -1.329 0.777

Bonds of each atom but hydrogen, with their lengths:
C1: S2 1.798, H12 1.089, H13 1.087, H14 1.087
S2: C1 1.798, O3 1.486, C4 1.774
O3: S2 1.486
C4: S2 1.774, C5 1.335, H15 1.085
C5: C4 1.335, C6 1.487, H16 1.083
C6: C5 1.487, C7 1.513, S9 1.846, H17 1.092
C7: C6 1.513, O8 1.204, H18 1.103
O8: C7 1.204
S9: C6 1.846, C10 1.792, O11 1.479
C10: S9 1.792, H19 1.087, H20 1.088, H21 1.090
O11: S9 1.479

Double bonds: S2=O3, C4=C5, C7=O8, S9=O11

SMILES: C[S@](=O)/C=C\[C@@H](C=O)[S@](C)=O

atom x y z
C1 1.667 3.654 2.553
C2 2.274 2.369 2.062
O3 3.045 1.725 2.748
C4 1.865 1.916 0.679
C5 2.243 0.463 0.405
O6 3.650 0.290 0.438
C7 1.807 0.052 -0.965
C8 0.598 -0.387 -1.345
C9 -0.551 -0.540 -0.426
O10 -0.591 0.037 0.650
C11 -1.686 -1.414 -0.850
C12 -2.899 -1.293 -0.170
C13 -3.978 -2.091 -0.516
C14 -3.853 -3.027 -1.540
C15 -2.644 -3.163 -2.212
C16 -1.563 -2.355 -1.873
H17 1.739 4.427 1.788
H18 0.606 3.487 2.744
H19 2.156 3.975 3.467
H20 0.789 2.052 0.567
H21 2.359 2.571 -0.046
H22 1.758 -0.163 1.158
H23 3.915 0.527 1.333
H24 2.591 0.124 -1.710
H25 0.449 -0.652 -2.382
H26 -2.972 -0.569 0.629
H27 -4.917 -1.987 0.009
H28 -4.693 -3.652 -1.808
H29 -2.540 -3.899 -2.997
H30 -0.624 -2.482 -2.391

Bonds of each atom but hydrogen, with their lengths:
C1: C2 1.504, H17 1.090, H18 1.091, H19 1.085
C2: C1 1.504, O3 1.216, C4 1.512
O3: C2 1.216
C4: C2 1.512, C5 1.526, H20 1.090, H21 1.095
C5: C4 1.526, O6 1.418, C7 1.495, H22 1.093
O6: C5 1.418, H23 0.963
C7: C5 1.495, C8 1.341, H24 1.084
C8: C7 1.341, C9 1.479, H25 1.081
C9: C8 1.479, O10 1.222, C11 1.494
O10: C9 1.222
C11: C9 1.494, C12 1.396, C16 1.395
C12: C11 1.396, C13 1.386, H26 1.081
C13: C12 1.386, C14 1.393, H27 1.081
C14: C13 1.393, C15 1.390, H28 1.081
C15: C14 1.390, C16 1.392, H29 1.081
C16: C11 1.395, C15 1.392, H30 1.080

Double bonds: C2=O3, C7=C8, C9=O10
Aromatic bonds: C11:C12, C11:C16, C12:C13, C13:C14, C14:C15, C15:C16

SMILES: CC(=O)C[C@H](O)/C=C\C(=O)c1ccccc1

atom x y z
F1 -1.661 -2.492 1.540
C2 -1.402 -1.488 0.732
F3 -1.577 -1.885 -0.522
F4 -2.263 -0.507 0.971
O5 -0.120 -1.107 0.972
C6 0.370 -0.069 0.236
C7 -0.136 0.747 -0.742
C8 0.962 1.588 -1.025
Br9 0.984 2.962 -2.283
N10 2.034 1.326 -0.304
N11 1.643 0.291 0.475
H12 -1.113 0.751 -1.184
H13 2.280 -0.117 1.134

Bonds of each atom but hydrogen, with their lengths:
F1: C2 1.315
C2: F1 1.315, F3 1.327, F4 1.327, O5 1.359
F3: C2 1.327
F4: C2 1.327
O5: C2 1.359, C6 1.364
C6: O5 1.364, C7 1.371, N11 1.344
C7: C6 1.371, C8 1.412, H12 1.072
C8: C7 1.412, Br9 1.863, N10 1.318
Br9: C8 1.863
N10: C8 1.318, N11 1.353
N11: C6 1.344, N10 1.353, H13 1.003

Aromatic bonds: C6:C7, C6:N11, C7:C8, C8:N10, N10:N11

SMILES: FC(F)(F)Oc1cc(Br)n[nH]1

atom x y z
F1 0.673 3.310 -1.113
C2 0.667 2.201 -0.403
F3 0.223 2.481 0.820
F4 1.918 1.765 -0.284
O5 -0.126 1.317 -1.048
C6 -0.290 0.068 -0.491
C7 0.219 -0.485 0.643
C8 -0.246 -1.824 0.804
C9 -1.076 -2.227 -0.196
S10 -1.318 -0.993 -1.366
H11 0.883 0.019 1.324
H12 0.033 -2.453 1.634
H13 -1.560 -3.180 -0.321

Bonds of each atom but hydrogen, with their lengths:
F1: C2 1.317
C2: F1 1.317, F3 1.331, F4 1.330, O5 1.351
F3: C2 1.331
F4: C2 1.330
O5: C2 1.351, C6 1.377
C6: O5 1.377, C7 1.360, S10 1.717
C7: C6 1.360, C8 1.427, H11 1.076
C8: C7 1.427, C9 1.361, H12 1.078
C9: C8 1.361, S10 1.718, H13 1.076
S10: C6 1.717, C9 1.718

Aromatic bonds: C6:C7, C6:S10, C7:C8, C8:C9, C9:S10

SMILES: FC(F)(F)Oc1cccs1